Tautomeric equilibria (computed, isolated molecules, 298.15 K, ±0.4 kcal/mol)

tautomer A,tautomer B,ΔH (A to B) (kcal/mol),ΔG (A to B) (kcal/mol),B at equilibrium (%)
CC(=O)NC=CC=[N+]=[N-],CC(=O)N=CCC=[N+]=[N-],11.4,11.6,<1
CC(=O)NC=CC=[N+]=[N-],C=C(O)NC=CC=[N+]=[N-],25.2,26.4,<1
CC(=O)NC=CC=[N+]=[N-],C=C(O)N=CCC=[N+]=[N-],26.2,27.3,<1
CC(=O)NC=CC=[N+]=[N-],CC(O)=NC=CC=[N+]=[N-],10.5,11.0,<1